Conformers (calculated, gas phase, atoms numbered as in the SMILES, hydrogens last, ±0.004 eV):

CC(=O)N[C@H]1CNC[C@H]1[Si](C)(C)C

{"conformer": "1", "shape": "C1-C2-N4-C5 -175°; C2-N4-C5-C6 128°; C8-C9-Si10-C11 -63°", "relative_energy_ev": 0.000}
{"conformer": "2", "shape": "C1-C2-N4-C5 180°; C2-N4-C5-C6 79°; C8-C9-Si10-C11 179°", "relative_energy_ev": 0.082}
{"conformer": "3", "shape": "C1-C2-N4-C5 179°; C2-N4-C5-C6 165°; C8-C9-Si10-C11 -49°", "relative_energy_ev": 0.128}
{"conformer": "4", "shape": "C1-C2-N4-C5 179°; C2-N4-C5-C6 -50°; C8-C9-Si10-C11 -59°; hydrogen bond N7-H···O3 2.13 Å", "relative_energy_ev": 0.144}
{"conformer": "5", "shape": "C1-C2-N4-C5 172°; C2-N4-C5-C6 68°; C8-C9-Si10-C11 71°", "relative_energy_ev": 0.180}

CS(=O)(=O)c1ccccc1C#C[C@H]1CCNC1

{"conformer": "1", "shape": "C1-S2-C5-C6 112°; hydrogen bond N16-H···O4 2.21 Å", "relative_energy_ev": 0.000}
{"conformer": "2", "shape": "C1-S2-C5-C6 -114°", "relative_energy_ev": 0.100}
{"conformer": "3", "shape": "C1-S2-C5-C6 114°", "relative_energy_ev": 0.103}
{"conformer": "4", "shape": "C1-S2-C5-C6 -113°", "relative_energy_ev": 0.128}
{"conformer": "5", "shape": "C1-S2-C5-C6 -115°", "relative_energy_ev": 0.129}